Geometry, calculated (gas phase, Å, at the energy minimum)

25
C10H12N2S
H -0.37 -1.47 -1.82
C 1.74 -1.11 -1.85
H -4.03 1.83 0.32
C 0.38 -1.05 0.15
C 2.87 -0.80 -1.10
N -0.90 1.11 1.77
N 5.18 -0.56 -2.25
H -2.63 2.94 0.29
C 4.14 -0.67 -1.74
S -2.11 0.81 -0.73
H -0.06 1.39 1.27
C -1.68 0.21 0.95
H -3.54 2.62 -1.18
C 0.50 -1.24 -1.23
C 1.52 -0.75 0.89
C -3.18 2.18 -0.26
H 1.83 -1.26 -2.92
C 2.76 -0.62 0.28
H -2.63 0.04 1.46
H 1.43 -0.62 1.96
H 3.64 -0.39 0.86
H -1.61 -1.82 0.25
C -0.97 -1.14 0.81
H -0.85 -1.54 1.82
H -1.42 1.95 1.98

Structure: CS[C@H](N)Cc1ccc(C#N)cc1